# Calculated conformers (gas phase, atoms numbered as in the SMILES, hydrogens last, ±0.4 kJ/mol)

## O[C@@H](c1ccccc1)[C@@H]1CNCOC1

conformer	shape	energy above the lowest (kJ/mol)
1	H15-O1-C2-C3 50°; O1-C2-C3-C4 49°; O1-C2-C9-C10 179°; C2 on C9 equatorial	0.00
2	H15-O1-C2-C3 56°; O1-C2-C3-C4 -154°; O1-C2-C9-C10 62°; C2 on C9 equatorial	3.83
3	H15-O1-C2-C3 54°; O1-C2-C3-C4 34°; O1-C2-C9-C10 -62°; C2 on C9 equatorial	4.84
4	H15-O1-C2-C3 168°; O1-C2-C3-C4 -164°; O1-C2-C9-C10 63°; C2 on C9 equatorial	9.87
5	H15-O1-C2-C3 180°; O1-C2-C3-C4 33°; O1-C2-C9-C10 -63°; C2 on C9 equatorial	10.30

## O[C@@H](c1ccccc1)C1CSC1

conformer	shape	energy above the lowest (kJ/mol)
1	H13-O1-C2-C3 55°; O1-C2-C3-C4 47°; O1-C2-C9-C10 66°	0.00
2	H13-O1-C2-C3 -133°; O1-C2-C3-C4 20°; O1-C2-C9-C10 57°	2.51
3	H13-O1-C2-C3 54°; O1-C2-C3-C4 34°; O1-C2-C9-C10 -64°	5.03
4	H13-O1-C2-C3 -177°; O1-C2-C3-C4 43°; O1-C2-C9-C10 176°	5.58
5	H13-O1-C2-C3 51°; O1-C2-C3-C4 32°; O1-C2-C9-C10 -68°	7.97

## O[C@@H](c1ccccc1)[C@@H]1NC[C@@H]2CCCS[C@H]2CS1

conformer	shape	energy above the lowest (kJ/mol)
1	H20-O1-C2-C3 -84°; O1-C2-C3-C4 29°; O1-C2-C9-N10 -58°; C11 on C12 equatorial; C18 on C17 equatorial; hydrogen bond O1-H···N10 2.20 Å	0.00
2	H20-O1-C2-C3 -180°; O1-C2-C3-C4 -138°; O1-C2-C9-N10 173°; C11 on C12 equatorial; C18 on C17 equatorial	6.95
3	H20-O1-C2-C3 -80°; O1-C2-C3-C4 -164°; O1-C2-C9-N10 72°; C11 on C12 equatorial; C18 on C17 equatorial	7.31
4	H20-O1-C2-C3 173°; O1-C2-C3-C4 37°; O1-C2-C9-N10 177°; C11 on C12 equatorial; C18 on C17 equatorial	8.86
5	H20-O1-C2-C3 -84°; O1-C2-C3-C4 28°; O1-C2-C9-N10 -58°; hydrogen bond O1-H···N10 2.21 Å	15.48

## O[C@@H](c1ccccc1)[C@@H]1NC[C@H]2CCCS[C@@H]2CS1

conformer	shape	energy above the lowest (kJ/mol)
1	H20-O1-C2-C3 -91°; O1-C2-C3-C4 33°; O1-C2-C9-N10 -60°; C11 on C12 equatorial; C18 on C17 equatorial; hydrogen bond O1-H···N10 2.22 Å	0.00
2	H20-O1-C2-C3 -174°; O1-C2-C3-C4 -141°; O1-C2-C9-N10 178°; C11 on C12 equatorial; C18 on C17 equatorial	2.93
3	H20-O1-C2-C3 -67°; O1-C2-C3-C4 6°; O1-C2-C9-N10 67°; C11 on C12 equatorial; C18 on C17 equatorial	4.20
4	H20-O1-C2-C3 49°; O1-C2-C3-C4 37°; O1-C2-C9-N10 -60°; C11 on C12 equatorial; C18 on C17 equatorial	6.88
5	H20-O1-C2-C3 58°; O1-C2-C3-C4 28°; O1-C2-C9-N10 63°; C11 on C12 equatorial; C18 on C17 equatorial	7.15